**Bond dissociation enthalpy by substituent, computed (isolated molecules, 298.15 K, machine-learned potential, ±2 kJ/mol)**

{"substituent": "acetoxy", "molecule": "CC(=O)OCNS(=O)(=O)c1cccc(N)c1", "product": "CC(=O)OCNS(=O)(=O)c1cc[c]c(N)c1 + [H]", "bond_dissociation_enthalpy_kj_per_mol": 474}
{"substituent": "phenyl", "molecule": "Nc1cccc(S(=O)(=O)NCc2ccccc2)c1", "product": "Nc1[c]ccc(S(=O)(=O)NCc2ccccc2)c1 + [H]", "bond_dissociation_enthalpy_kj_per_mol": 474}
{"substituent": "methoxy", "molecule": "COCNS(=O)(=O)c1cccc(N)c1", "product": "COCNS(=O)(=O)c1cc[c]c(N)c1 + [H]", "bond_dissociation_enthalpy_kj_per_mol": 475}
{"substituent": "aminomethyl", "molecule": "NCCNS(=O)(=O)c1cccc(N)c1", "product": "NCCNS(=O)(=O)c1cc[c]c(N)c1 + [H]", "bond_dissociation_enthalpy_kj_per_mol": 475}
{"substituent": "carbamoyl", "molecule": "NC(=O)CNS(=O)(=O)c1cccc(N)c1", "product": "NC(=O)CNS(=O)(=O)c1cc[c]c(N)c1 + [H]", "bond_dissociation_enthalpy_kj_per_mol": 475}
{"substituent": "ethynyl", "molecule": "C#CCNS(=O)(=O)c1cccc(N)c1", "product": "C#CCNS(=O)(=O)c1cc[c]c(N)c1 + [H]", "bond_dissociation_enthalpy_kj_per_mol": 475}
{"substituent": "methoxycarbonyl", "molecule": "COC(=O)CNS(=O)(=O)c1cccc(N)c1", "product": "COC(=O)CNS(=O)(=O)c1cc[c]c(N)c1 + [H]", "bond_dissociation_enthalpy_kj_per_mol": 475}
{"substituent": "acetyl", "molecule": "CC(=O)CNS(=O)(=O)c1cccc(N)c1", "product": "CC(=O)CNS(=O)(=O)c1cc[c]c(N)c1 + [H]", "bond_dissociation_enthalpy_kj_per_mol": 475}
{"substituent": "carboxy", "molecule": "Nc1cccc(S(=O)(=O)NCC(=O)O)c1", "product": "Nc1[c]ccc(S(=O)(=O)NCC(=O)O)c1 + [H]", "bond_dissociation_enthalpy_kj_per_mol": 475}
{"substituent": "tert-butyl", "molecule": "CC(C)(C)CNS(=O)(=O)c1cccc(N)c1", "product": "CC(C)(C)CNS(=O)(=O)c1cc[c]c(N)c1 + [H]", "bond_dissociation_enthalpy_kj_per_mol": 475}
{"substituent": "formyl", "molecule": "Nc1cccc(S(=O)(=O)NCC=O)c1", "product": "Nc1[c]ccc(S(=O)(=O)NCC=O)c1 + [H]", "bond_dissociation_enthalpy_kj_per_mol": 475}
{"substituent": "fluoro", "molecule": "Nc1cccc(S(=O)(=O)NCF)c1", "product": "Nc1[c]ccc(S(=O)(=O)NCF)c1 + [H]", "bond_dissociation_enthalpy_kj_per_mol": 475}
{"substituent": "vinyl", "molecule": "C=CCNS(=O)(=O)c1cccc(N)c1", "product": "C=CCNS(=O)(=O)c1cc[c]c(N)c1 + [H]", "bond_dissociation_enthalpy_kj_per_mol": 475}
{"substituent": "ethyl", "molecule": "CCCNS(=O)(=O)c1cccc(N)c1", "product": "CCCNS(=O)(=O)c1cc[c]c(N)c1 + [H]", "bond_dissociation_enthalpy_kj_per_mol": 475}
{"substituent": "hydroxy", "molecule": "Nc1cccc(S(=O)(=O)NCO)c1", "product": "Nc1[c]ccc(S(=O)(=O)NCO)c1 + [H]", "bond_dissociation_enthalpy_kj_per_mol": 475}
{"substituent": "isopropyl", "molecule": "CC(C)CNS(=O)(=O)c1cccc(N)c1", "product": "CC(C)CNS(=O)(=O)c1cc[c]c(N)c1 + [H]", "bond_dissociation_enthalpy_kj_per_mol": 475}
{"substituent": "cyclopropyl", "molecule": "Nc1cccc(S(=O)(=O)NCC2CC2)c1", "product": "Nc1[c]ccc(S(=O)(=O)NCC2CC2)c1 + [H]", "bond_dissociation_enthalpy_kj_per_mol": 475}
{"substituent": "methyl", "molecule": "CCNS(=O)(=O)c1cccc(N)c1", "product": "CCNS(=O)(=O)c1cc[c]c(N)c1 + [H]", "bond_dissociation_enthalpy_kj_per_mol": 475}
{"substituent": "dimethylamino", "molecule": "CN(C)CNS(=O)(=O)c1cccc(N)c1", "product": "CN(C)CNS(=O)(=O)c1cc[c]c(N)c1 + [H]", "bond_dissociation_enthalpy_kj_per_mol": 475}
{"substituent": "amino", "molecule": "NCNS(=O)(=O)c1cccc(N)c1", "product": "NCNS(=O)(=O)c1cc[c]c(N)c1 + [H]", "bond_dissociation_enthalpy_kj_per_mol": 475}
{"substituent": "hydroxymethyl", "molecule": "Nc1cccc(S(=O)(=O)NCCO)c1", "product": "Nc1[c]ccc(S(=O)(=O)NCCO)c1 + [H]", "bond_dissociation_enthalpy_kj_per_mol": 475}
{"substituent": "H", "molecule": "CNS(=O)(=O)c1cccc(N)c1", "product": "CNS(=O)(=O)c1cc[c]c(N)c1 + [H]", "bond_dissociation_enthalpy_kj_per_mol": 475}
{"substituent": "acetamido", "molecule": "CC(=O)NCNS(=O)(=O)c1cccc(N)c1", "product": "CC(=O)NCNS(=O)(=O)c1cc[c]c(N)c1 + [H]", "bond_dissociation_enthalpy_kj_per_mol": 475}
{"substituent": "methylthio", "molecule": "CSCNS(=O)(=O)c1cccc(N)c1", "product": "CSCNS(=O)(=O)c1cc[c]c(N)c1 + [H]", "bond_dissociation_enthalpy_kj_per_mol": 475}
{"substituent": "chloro", "molecule": "Nc1cccc(S(=O)(=O)NCCl)c1", "product": "Nc1[c]ccc(S(=O)(=O)NCCl)c1 + [H]", "bond_dissociation_enthalpy_kj_per_mol": 475}
{"substituent": "bromo", "molecule": "Nc1cccc(S(=O)(=O)NCBr)c1", "product": "Nc1[c]ccc(S(=O)(=O)NCBr)c1 + [H]", "bond_dissociation_enthalpy_kj_per_mol": 475}
{"substituent": "mercapto", "molecule": "Nc1cccc(S(=O)(=O)NCS)c1", "product": "Nc1[c]ccc(S(=O)(=O)NCS)c1 + [H]", "bond_dissociation_enthalpy_kj_per_mol": 475}
{"substituent": "cyano", "molecule": "N#CCNS(=O)(=O)c1cccc(N)c1", "product": "N#CCNS(=O)(=O)c1cc[c]c(N)c1 + [H]", "bond_dissociation_enthalpy_kj_per_mol": 476}
{"substituent": "trifluoromethyl", "molecule": "Nc1cccc(S(=O)(=O)NCC(F)(F)F)c1", "product": "Nc1[c]ccc(S(=O)(=O)NCC(F)(F)F)c1 + [H]", "bond_dissociation_enthalpy_kj_per_mol": 476}
{"substituent": "nitro", "molecule": "Nc1cccc(S(=O)(=O)NC[N+](=O)[O-])c1", "product": "Nc1[c]ccc(S(=O)(=O)NC[N+](=O)[O-])c1 + [H]", "bond_dissociation_enthalpy_kj_per_mol": 476}
{"substituent": "methylsulfonyl", "molecule": "CS(=O)(=O)CNS(=O)(=O)c1cccc(N)c1", "product": "CS(=O)(=O)CNS(=O)(=O)c1cc[c]c(N)c1 + [H]", "bond_dissociation_enthalpy_kj_per_mol": 476}

{"substituent": "4-pyridyl", "molecule": "O=C=C(Cl)Cc1ccncc1", "product": "O=C=C(Cl)[CH]c1ccncc1 + [H]", "bond_dissociation_enthalpy_kj_per_mol": 342}
{"substituent": "4-chlorophenyl", "molecule": "O=C=C(Cl)Cc1ccc(Cl)cc1", "product": "O=C=C(Cl)[CH]c1ccc(Cl)cc1 + [H]", "bond_dissociation_enthalpy_kj_per_mol": 348}
{"substituent": "carboxy", "molecule": "O=C=C(Cl)CC(=O)O", "product": "O=C=C(Cl)[CH]C(=O)O + [H]", "bond_dissociation_enthalpy_kj_per_mol": 356}
{"substituent": "trimethylsilyl", "molecule": "C[Si](C)(C)CC(Cl)=C=O", "product": "C[Si](C)(C)[CH]C(Cl)=C=O + [H]", "bond_dissociation_enthalpy_kj_per_mol": 357}
{"substituent": "acetamido", "molecule": "CC(=O)NCC(Cl)=C=O", "product": "CC(=O)N[CH]C(Cl)=C=O + [H]", "bond_dissociation_enthalpy_kj_per_mol": 360}
{"substituent": "methyl", "molecule": "CCC(Cl)=C=O", "product": "C[CH]C(Cl)=C=O + [H]", "bond_dissociation_enthalpy_kj_per_mol": 372}
{"substituent": "fluoromethyl", "molecule": "O=C=C(Cl)CCF", "product": "O=C=C(Cl)[CH]CF + [H]", "bond_dissociation_enthalpy_kj_per_mol": 375}
{"substituent": "isopropyl", "molecule": "CC(C)CC(Cl)=C=O", "product": "CC(C)[CH]C(Cl)=C=O + [H]", "bond_dissociation_enthalpy_kj_per_mol": 378}
{"substituent": "H", "molecule": "CC(Cl)=C=O", "product": "[CH2]C(Cl)=C=O + [H]", "bond_dissociation_enthalpy_kj_per_mol": 379}
{"substituent": "2-oxopropyl", "molecule": "CC(=O)CCC(Cl)=C=O", "product": "CC(=O)C[CH]C(Cl)=C=O + [H]", "bond_dissociation_enthalpy_kj_per_mol": 379}
{"substituent": "bromo", "molecule": "O=C=C(Cl)CBr", "product": "O=C=C(Cl)[CH]Br + [H]", "bond_dissociation_enthalpy_kj_per_mol": 382}